**Bond dissociation enthalpy by substituent (calculated, gas phase, 298.15 K, machine-learned potential, ±2 kJ/mol)**

{"substituent": "H", "molecule": "COC(=O)CN", "product": "C[O] + NC[C]=O", "bond_dissociation_enthalpy_kj_per_mol": 417.2}
{"substituent": "ethynyl", "molecule": "C#CCOC(=O)CN", "product": "C#CC[O] + NC[C]=O", "bond_dissociation_enthalpy_kj_per_mol": 416.0}
{"substituent": "methoxycarbonyl", "molecule": "COC(=O)COC(=O)CN", "product": "COC(=O)C[O] + NC[C]=O", "bond_dissociation_enthalpy_kj_per_mol": 424.5}
{"substituent": "amino", "molecule": "NCOC(=O)CN", "product": "NC[O] + NC[C]=O", "bond_dissociation_enthalpy_kj_per_mol": 413.1}
{"substituent": "benzyl", "molecule": "NCC(=O)OCCc1ccccc1", "product": "NC[C]=O + [O]CCc1ccccc1", "bond_dissociation_enthalpy_kj_per_mol": 417.4}
{"substituent": "phenyl", "molecule": "NCC(=O)OCc1ccccc1", "product": "NC[C]=O + [O]Cc1ccccc1", "bond_dissociation_enthalpy_kj_per_mol": 416.7}
{"substituent": "dimethylamino", "molecule": "CN(C)COC(=O)CN", "product": "CN(C)C[O] + NC[C]=O", "bond_dissociation_enthalpy_kj_per_mol": 414.4}
{"substituent": "isopropyl", "molecule": "CC(C)COC(=O)CN", "product": "CC(C)C[O] + NC[C]=O", "bond_dissociation_enthalpy_kj_per_mol": 415.9}
{"substituent": "carboxymethyl", "molecule": "NCC(=O)OCCC(=O)O", "product": "NC[C]=O + [O]CCC(=O)O", "bond_dissociation_enthalpy_kj_per_mol": 417.0}
{"substituent": "2-furyl", "molecule": "NCC(=O)OCc1ccco1", "product": "NC[C]=O + [O]Cc1ccco1", "bond_dissociation_enthalpy_kj_per_mol": 419.8}
{"substituent": "nitro", "molecule": "NCC(=O)OC[N+](=O)[O-]", "product": "NC[C]=O + [O]C[N+](=O)[O-]", "bond_dissociation_enthalpy_kj_per_mol": 412.6}
{"substituent": "bromo", "molecule": "NCC(=O)OCBr", "product": "NC[C]=O + [O]CBr", "bond_dissociation_enthalpy_kj_per_mol": 401.4}
{"substituent": "formyl", "molecule": "NCC(=O)OCC=O", "product": "NC[C]=O + [O]CC=O", "bond_dissociation_enthalpy_kj_per_mol": 416.7}
{"substituent": "acetamido", "molecule": "CC(=O)NCOC(=O)CN", "product": "CC(=O)NC[O] + NC[C]=O", "bond_dissociation_enthalpy_kj_per_mol": 415.8}
{"substituent": "phenoxy", "molecule": "NCC(=O)OCOc1ccccc1", "product": "NC[C]=O + [O]COc1ccccc1", "bond_dissociation_enthalpy_kj_per_mol": 405.0}
{"substituent": "cyclopropyl", "molecule": "NCC(=O)OCC1CC1", "product": "NC[C]=O + [O]CC1CC1", "bond_dissociation_enthalpy_kj_per_mol": 415.3}
{"substituent": "methylthio", "molecule": "CSCOC(=O)CN", "product": "CSC[O] + NC[C]=O", "bond_dissociation_enthalpy_kj_per_mol": 403.9}
{"substituent": "acetyl", "molecule": "CC(=O)COC(=O)CN", "product": "CC(=O)C[O] + NC[C]=O", "bond_dissociation_enthalpy_kj_per_mol": 410.3}
{"substituent": "methoxy", "molecule": "COCOC(=O)CN", "product": "COC[O] + NC[C]=O", "bond_dissociation_enthalpy_kj_per_mol": 400.4}
{"substituent": "methyl", "molecule": "CCOC(=O)CN", "product": "CC[O] + NC[C]=O", "bond_dissociation_enthalpy_kj_per_mol": 417.1}

{"substituent": "dihydroxyboryl", "molecule": "C#CCC(C)OC(=O)CB(O)O", "product": "C#CC[CH]C + [O]C(=O)CB(O)O", "bond_dissociation_enthalpy_kj_per_mol": 387.7}
{"substituent": "H", "molecule": "C#CCC(C)OC(C)=O", "product": "C#CC[CH]C + CC([O])=O", "bond_dissociation_enthalpy_kj_per_mol": 379.8}
{"substituent": "2-thienyl", "molecule": "C#CCC(C)OC(=O)Cc1cccs1", "product": "C#CC[CH]C + [O]C(=O)Cc1cccs1", "bond_dissociation_enthalpy_kj_per_mol": 383.4}
{"substituent": "formyl", "molecule": "C#CCC(C)OC(=O)CC=O", "product": "C#CC[CH]C + [O]C(=O)CC=O", "bond_dissociation_enthalpy_kj_per_mol": 389.8}
{"substituent": "acetoxy", "molecule": "C#CCC(C)OC(=O)COC(C)=O", "product": "C#CC[CH]C + CC(=O)OCC([O])=O", "bond_dissociation_enthalpy_kj_per_mol": 390.8}
{"substituent": "methylthio", "molecule": "C#CCC(C)OC(=O)CSC", "product": "C#CC[CH]C + CSCC([O])=O", "bond_dissociation_enthalpy_kj_per_mol": 370.9}